Proton affinities (calculated, isolated molecules, 298.15 K, ±0.5 kcal/mol)

CC(=S)c1ccccc1:

ion formed: atom, proton affinity (kcal/mol)
CC(=[SH+])c1ccccc1: S, 209.4

CC(=O)ON=CC=O:

CC(=O)O[NH+]=CC=O: N, 196.7
CC(=O)ON=CC=[OH+]: O, 187.7

CC(C)(C)CCCCCN:

CC(C)(C)CCCCC[NH3+]: N, 223.1

CC(CN)CO:

CC(C[NH3+])CO: N, 228.0

NCOCc1ccccc1:

[NH3+]COCc1ccccc1: N, 221.2

CS(=O)(=O)CC=CCCO:

CS(=O)(=O)CC=CCC[OH2+]: O, 213.0
CS(=O)(=[OH+])CC=CCCO: O, 211.1

COC(O)(CP(C)C)C(C)C:

COC(O)(C[PH+](C)C)C(C)C: P, 232.0
C[OH+]C(O)(CP(C)C)C(C)C: O, 209.0

CC(C)C1CCN(C(N)=O)C1:

CC(C)C1CCN(C(N)=[OH+])C1: O, 223.5